Bond lengths and angles (calculated, gas phase, atoms numbered as in the SMILES, hydrogens last):

CCCN[C@H]1CCSC[C@@H](CCO)O1

bond: length (Å)
C1-C2: 1.521
C2-C3: 1.517
C3-N4: 1.459
N4-C5: 1.433
C5-C6: 1.521
C6-C7: 1.522
C7-S8: 1.809
S8-C9: 1.804
C9-C10: 1.532
C10-C11: 1.517
C11-C12: 1.511
C12-O13: 1.426
C10-O14: 1.415
O14-C5: 1.429

angle: value (degrees)
C1-C2-C3: 111.9
C2-C3-N4: 110.8
C3-N4-C5: 113.6
N4-C5-C6: 110.1
N4-C5-O14: 110.8
C6-C5-O14: 108.5
C5-C6-C7: 114.7
C6-C7-S8: 117.0
C7-S8-C9: 98.6
S8-C9-C10: 114.2
C9-C10-C11: 111.4
C9-C10-O14: 112.6
C11-C10-O14: 106.1
C10-C11-C12: 112.9

CCCNc1cc(N)c2ccc(C)cc2c1C

bond: length (Å)
C1-C2: 1.522
C2-C3: 1.528
C3-N4: 1.455
N4-C5: 1.394
C5:C6: 1.413
C6:C7: 1.372
C7-N8: 1.402
C7:C9: 1.423
C9:C10: 1.415
C10:C11: 1.369
C11:C12: 1.414
C12-C13: 1.502
C12:C14: 1.373
C14:C15: 1.424
C15:C16: 1.422
C16-C17: 1.504
C16:C5: 1.389
C15:C9: 1.424

angle: value (degrees)
C1-C2-C3: 112.5
C2-C3-N4: 115.0
C3-N4-C5: 120.8
N4-C5-C6: 119.3
N4-C5-C16: 119.9
C6-C5-C16: 120.6
C5-C6-C7: 121.4
C6-C7-N8: 120.4
C6-C7-C9: 119.7
N8-C7-C9: 119.8
C7-C9-C10: 121.6
C7-C9-C15: 119.0
C10-C9-C15: 119.5
C9-C10-C11: 121.4

CCCNc1ncc(C(F)(F)F)c(C(F)(F)F)n1

bond: length (Å)
C1-C2: 1.521
C2-C3: 1.522
C3-N4: 1.451
N4-C5: 1.342
C5:N6: 1.349
N6:C7: 1.319
C7:C8: 1.399
C8-C9: 1.500
C9-F10: 1.337
C9-F11: 1.334
C9-F12: 1.340
C8:C13: 1.394
C13-C14: 1.525
C14-F15: 1.332
C14-F16: 1.335
C14-F17: 1.325
C13:N18: 1.322
N18:C5: 1.343

angle: value (degrees)
C1-C2-C3: 111.3
C2-C3-N4: 113.3
C3-N4-C5: 123.6
N4-C5-N6: 116.6
N4-C5-N18: 117.7
N6-C5-N18: 125.7
C5-N6-C7: 115.7
N6-C7-C8: 123.9
C7-C8-C9: 119.0
C7-C8-C13: 115.0
C9-C8-C13: 125.9
C8-C9-F10: 112.6
C8-C9-F11: 112.4
C8-C9-F12: 110.4

CCCOB(O)c1nc(C(F)(F)C(F)(F)F)sc1F

bond: length (Å)
C1-C2: 1.522
C2-C3: 1.514
C3-O4: 1.429
O4-B5: 1.343
B5-O6: 1.365
B5-C7: 1.571
C7:N8: 1.385
N8:C9: 1.292
C9-C10: 1.503
C10-F11: 1.352
C10-F12: 1.339
C10-C13: 1.543
C13-F14: 1.331
C13-F15: 1.321
C13-F16: 1.325
C9:S17: 1.732
S17:C18: 1.715
C18-F19: 1.333
C18:C7: 1.364

angle: value (degrees)
C1-C2-C3: 111.1
C2-C3-O4: 111.1
C3-O4-B5: 120.5
O4-B5-O6: 120.8
O4-B5-C7: 117.5
O6-B5-C7: 121.7
B5-C7-N8: 122.7
B5-C7-C18: 126.1
N8-C7-C18: 111.2
C7-N8-C9: 111.6
N8-C9-C10: 122.8
N8-C9-S17: 116.7
C10-C9-S17: 120.4
C9-C10-F11: 109.2

CCCOC(=O)O[C@](Cl)(Br)c1noc(B(OCC)OC(=O)O)n1

bond: length (Å)
C1-C2: 1.522
C2-C3: 1.508
C3-O4: 1.452
O4-C5: 1.315
C5=O6: 1.196
C5-O7: 1.369
O7-C8: 1.398
C8-Cl9: 1.761
C8-Br10: 1.947
C8-C11: 1.501
C11:N12: 1.301
N12:O13: 1.398
O13:C14: 1.339
C14-B15: 1.578
B15-O16: 1.329
O16-C17: 1.439
C17-C18: 1.510
B15-O19: 1.377
O19-C20: 1.359
C20=O21: 1.198
C20-O22: 1.319
C14:N23: 1.299
N23:C11: 1.365

angle: value (degrees)
C1-C2-C3: 110.4
C2-C3-O4: 107.4
C3-O4-C5: 117.3
O4-C5-O6: 128.5
O4-C5-O7: 111.3
O6-C5-O7: 120.2
C5-O7-C8: 120.3
O7-C8-Cl9: 113.2
O7-C8-Br10: 104.0
O7-C8-C11: 110.8
Cl9-C8-Br10: 108.9
Cl9-C8-C11: 112.3
Br10-C8-C11: 107.1
C8-C11-N12: 125.9

CCCO[C@H](CC#N)O[C@]1(Cl)CN[C@@](C)(C(F)(F)F)S1

bond: length (Å)
C1-C2: 1.522
C2-C3: 1.511
C3-O4: 1.424
O4-C5: 1.393
C5-C6: 1.525
C6-C7: 1.462
C7#N8: 1.155
C5-O9: 1.404
O9-C10: 1.391
C10-Cl11: 1.795
C10-C12: 1.525
C12-N13: 1.452
N13-C14: 1.447
C14-C15: 1.518
C14-C16: 1.532
C16-F17: 1.339
C16-F18: 1.332
C16-F19: 1.333
C14-S20: 1.866
S20-C10: 1.813

angle: value (degrees)
C1-C2-C3: 112.7
C2-C3-O4: 108.2
C3-O4-C5: 113.5
O4-C5-C6: 111.4
O4-C5-O9: 108.0
C6-C5-O9: 106.8
C5-C6-C7: 111.2
C6-C7-N8: 179.7
C5-O9-C10: 117.7
O9-C10-Cl11: 109.5
O9-C10-C12: 106.2
O9-C10-S20: 115.7
Cl11-C10-C12: 112.4
Cl11-C10-S20: 108.8